Bond lengths and angles, calculated (isolated molecules, atoms numbered as in the SMILES, hydrogens last):

CC[C@H](O)[C@H](O)CBr:

| bond | length (Å) |
| --- | --- |
| C1-C2 | 1.522 |
| C2-C3 | 1.515 |
| C3-O4 | 1.417 |
| C3-C5 | 1.527 |
| C5-O6 | 1.417 |
| C5-C7 | 1.514 |
| C7-Br8 | 1.951 |
| C1-H9 | 1.090 |
| C1-H10 | 1.088 |
| C1-H11 | 1.088 |
| C2-H12 | 1.091 |
| C2-H13 | 1.093 |
| C3-H14 | 1.097 |
| O4-H15 | 0.962 |
| C5-H16 | 1.095 |
| O6-H17 | 0.962 |
| C7-H18 | 1.084 |
| C7-H19 | 1.084 |

| angle | value (degrees) |
| --- | --- |
| C1-C2-C3 | 111.8 |
| C2-C3-O4 | 108.1 |
| C2-C3-C5 | 114.0 |
| O4-C3-C5 | 110.1 |
| C3-C5-O6 | 104.8 |
| C3-C5-C7 | 111.9 |
| O6-C5-C7 | 111.5 |
| C5-C7-Br8 | 110.1 |

CC[C@H](O)[C@@H](O)CBr:

| bond | length (Å) |
| --- | --- |
| C1-C2 | 1.521 |
| C2-C3 | 1.522 |
| C3-O4 | 1.418 |
| C3-C5 | 1.528 |
| C5-O6 | 1.416 |
| C5-C7 | 1.513 |
| C7-Br8 | 1.950 |
| C1-H9 | 1.088 |
| C1-H10 | 1.088 |
| C1-H11 | 1.091 |
| C2-H12 | 1.093 |
| C2-H13 | 1.091 |
| C3-H14 | 1.093 |
| O4-H15 | 0.963 |
| C5-H16 | 1.095 |
| O6-H17 | 0.963 |
| C7-H18 | 1.084 |
| C7-H19 | 1.085 |

| angle | value (degrees) |
| --- | --- |
| C1-C2-C3 | 112.1 |
| C2-C3-O4 | 111.8 |
| C2-C3-C5 | 111.8 |
| O4-C3-C5 | 109.8 |
| C3-C5-O6 | 106.1 |
| C3-C5-C7 | 110.2 |
| O6-C5-C7 | 111.7 |
| C5-C7-Br8 | 110.4 |

CC[C@H](O)[C@@H](O)CC(=O)O:

| bond | length (Å) |
| --- | --- |
| C1-C2 | 1.523 |
| C2-C3 | 1.520 |
| C3-O4 | 1.423 |
| C3-C5 | 1.529 |
| C5-O6 | 1.415 |
| C5-C7 | 1.530 |
| C7-C8 | 1.503 |
| C8=O9 | 1.212 |
| C8-O10 | 1.337 |
| C1-H11 | 1.088 |
| C1-H12 | 1.091 |
| C1-H13 | 1.089 |
| C2-H14 | 1.091 |
| C2-H15 | 1.092 |
| C3-H16 | 1.093 |
| O4-H17 | 0.962 |
| C5-H18 | 1.091 |
| O6-H19 | 0.967 |
| C7-H20 | 1.087 |
| C7-H21 | 1.091 |
| O10-H22 | 0.966 |

| angle | value (degrees) |
| --- | --- |
| C1-C2-C3 | 113.7 |
| C2-C3-O4 | 110.9 |
| C2-C3-C5 | 113.0 |
| O4-C3-C5 | 110.4 |
| C3-C5-O6 | 111.3 |
| C3-C5-C7 | 111.4 |
| O6-C5-C7 | 111.9 |
| C5-C7-C8 | 113.1 |
| C7-C8-O9 | 124.5 |
| C7-C8-O10 | 113.1 |
| O9-C8-O10 | 122.3 |

CC[C@H](O)[C@H](O)CCC(=O)O:

| bond | length (Å) |
| --- | --- |
| C1-C2 | 1.522 |
| C2-C3 | 1.514 |
| C3-O4 | 1.419 |
| C3-C5 | 1.524 |
| C5-O6 | 1.420 |
| C5-C7 | 1.529 |
| C7-C8 | 1.524 |
| C8-C9 | 1.501 |
| C9=O10 | 1.209 |
| C9-O11 | 1.342 |
| C1-H12 | 1.088 |
| C1-H13 | 1.090 |
| C1-H14 | 1.089 |
| C2-H15 | 1.093 |
| C2-H16 | 1.091 |
| C3-H17 | 1.097 |
| O4-H18 | 0.962 |
| C5-H19 | 1.099 |
| O6-H20 | 0.966 |
| C7-H21 | 1.090 |
| C7-H22 | 1.089 |
| C8-H23 | 1.091 |
| C8-H24 | 1.093 |
| O11-H25 | 0.966 |

| angle | value (degrees) |
| --- | --- |
| C1-C2-C3 | 111.9 |
| C2-C3-O4 | 108.2 |
| C2-C3-C5 | 114.9 |
| O4-C3-C5 | 109.9 |
| C3-C5-O6 | 104.2 |
| C3-C5-C7 | 113.5 |
| O6-C5-C7 | 112.2 |
| C5-C7-C8 | 115.2 |
| C7-C8-C9 | 115.8 |
| C8-C9-O10 | 126.7 |
| C8-C9-O11 | 111.6 |
| O10-C9-O11 | 121.7 |

CC[C@H](O)[C@H](O)CCC(C)=O:

| bond | length (Å) |
| --- | --- |
| C1-C2 | 1.521 |
| C2-C3 | 1.519 |
| C3-O4 | 1.414 |
| C3-C5 | 1.530 |
| C5-O6 | 1.427 |
| C5-C7 | 1.522 |
| C7-C8 | 1.524 |
| C8-C9 | 1.509 |
| C9-C10 | 1.505 |
| C9=O11 | 1.216 |
| C1-H12 | 1.087 |
| C1-H13 | 1.089 |
| C1-H14 | 1.091 |
| C2-H15 | 1.093 |
| C2-H16 | 1.093 |
| C3-H17 | 1.099 |
| O4-H18 | 0.966 |
| C5-H19 | 1.096 |
| O6-H20 | 0.958 |
| C7-H21 | 1.090 |
| C7-H22 | 1.089 |
| C8-H23 | 1.093 |
| C8-H24 | 1.094 |
| C10-H25 | 1.090 |
| C10-H26 | 1.085 |
| C10-H27 | 1.090 |

| angle | value (degrees) |
| --- | --- |
| C1-C2-C3 | 112.4 |
| C2-C3-O4 | 107.2 |
| C2-C3-C5 | 112.0 |
| O4-C3-C5 | 110.0 |
| C3-C5-O6 | 111.2 |
| C3-C5-C7 | 114.4 |
| O6-C5-C7 | 105.9 |
| C5-C7-C8 | 114.2 |
| C7-C8-C9 | 115.9 |
| C8-C9-C10 | 116.0 |
| C8-C9-O11 | 123.0 |
| C10-C9-O11 | 121.0 |

CC[C@H](O)[C@@H](O)CCO:

| bond | length (Å) |
| --- | --- |
| C1-C2 | 1.522 |
| C2-C3 | 1.516 |
| C3-O4 | 1.417 |
| C3-C5 | 1.523 |
| C5-O6 | 1.424 |
| C5-C7 | 1.521 |
| C7-C8 | 1.514 |
| C8-O9 | 1.430 |
| C1-H10 | 1.089 |
| C1-H11 | 1.090 |
| C1-H12 | 1.087 |
| C2-H13 | 1.091 |
| C2-H14 | 1.093 |
| C3-H15 | 1.099 |
| O4-H16 | 0.962 |
| C5-H17 | 1.099 |
| O6-H18 | 0.963 |
| C7-H19 | 1.092 |
| C7-H20 | 1.091 |
| C8-H21 | 1.092 |
| C8-H22 | 1.093 |
| O9-H23 | 0.958 |

| angle | value (degrees) |
| --- | --- |
| C1-C2-C3 | 112.1 |
| C2-C3-O4 | 107.4 |
| C2-C3-C5 | 113.7 |
| O4-C3-C5 | 109.1 |
| C3-C5-O6 | 105.1 |
| C3-C5-C7 | 113.4 |
| O6-C5-C7 | 111.2 |
| C5-C7-C8 | 113.1 |
| C7-C8-O9 | 108.5 |